Conformers (calculated, isolated molecules, atoms numbered as in the SMILES, hydrogens last, ±0.004 eV):

**C=C[C@@H](OC/C=C/CO)OC(C)=O**

conformer: shape | relative energy (eV)
- 1: C1-C2-C3-O4 132°; C2-C3-O4-C5 -151°; C3-O4-C5-C6 -57°; O4-C5-C6-C7 117°; C6-C7-C8-O9 126°; hydrogen bond O9-H···O13 2.01 Å | 0.000
- 2: C1-C2-C3-O4 119°; C2-C3-O4-C5 -93°; C3-O4-C5-C6 -75°; O4-C5-C6-C7 108°; C6-C7-C8-O9 105°; hydrogen bond O9-H···O13 2.08 Å | 0.035
- 3: C1-C2-C3-O4 9°; C2-C3-O4-C5 -170°; C3-O4-C5-C6 -95°; O4-C5-C6-C7 132°; C6-C7-C8-O9 121° | 0.093
- 4: C1-C2-C3-O4 5°; C2-C3-O4-C5 -170°; C3-O4-C5-C6 68°; O4-C5-C6-C7 -119°; C6-C7-C8-O9 121° | 0.126

**C#CCO/C=C\CO**

- 1: C2-C3-O4-C5 -68°; C3-O4-C5-C6 164°; C5-C6-C7-O8 -123°; C6-C7-O8-H16 56° | 0.000
- 2: C2-C3-O4-C5 -69°; C3-O4-C5-C6 160°; C5-C6-C7-O8 -123°; C6-C7-O8-H16 58° | 0.000
- 3: C2-C3-O4-C5 67°; C3-O4-C5-C6 176°; C5-C6-C7-O8 -120°; C6-C7-O8-H16 58° | 0.008
- 4: C2-C3-O4-C5 64°; C3-O4-C5-C6 159°; C5-C6-C7-O8 -42°; C6-C7-O8-H16 50° | 0.024
- 5: C2-C3-O4-C5 -177°; C3-O4-C5-C6 -174°; C5-C6-C7-O8 -118°; C6-C7-O8-H16 58° | 0.051

**NS(=O)(=O)[C@@]1(C(=O)c2ccon2)CCCCO1**

- 1: H18-N1-S2-O3 40°; N1-S2-C5-C6 100°; S2-C5-C6-O7 111°; C5-C6-C8-C9 -166°; S2 on C5 axial; C6 on C5 equatorial; hydrogen bond N1-H···N12 2.11 Å | 0.000
- 2: H18-N1-S2-O3 -172°; N1-S2-C5-C6 91°; S2-C5-C6-O7 111°; C5-C6-C8-C9 -169°; hydrogen bond N1-H···N12 2.02 Å | 0.021
- 3: H18-N1-S2-O3 172°; N1-S2-C5-C6 -64°; S2-C5-C6-O7 77°; C5-C6-C8-C9 43°; S2 on C5 axial; C6 on C5 equatorial | 0.022
- 4: H18-N1-S2-O3 -42°; N1-S2-C5-C6 93°; S2-C5-C6-O7 113°; C5-C6-C8-C9 -171°; hydrogen bond N1-H···N12 2.03 Å | 0.077
- 5: H18-N1-S2-O3 -50°; N1-S2-C5-C6 68°; S2-C5-C6-O7 -77°; C5-C6-C8-C9 -157° | 0.111

**CS(=O)(=O)[C@@]1(C(=O)N[C@@H]2CC[C@H]3CCCC[C@@H]3C2)N[C@@H]1C#N**

- 1: C1-S2-C5-C6 -75°; S2-C5-C6-O7 147°; C5-C6-N8-C9 -174°; C6-N8-C9-C10 -161°; N8 on C9 equatorial; C13 on C12 equatorial; C16 on C17 equatorial; C11 on C12 equatorial; C18 on C17 equatorial; hydrogen bond N8-H···O3 2.00 Å; hydrogen bond N19-H···O7 2.10 Å | 0.000
- 2: C1-S2-C5-C6 -75°; S2-C5-C6-O7 144°; C5-C6-N8-C9 -180°; C6-N8-C9-C10 -98°; N8 on C9 equatorial; C13 on C12 equatorial; C16 on C17 equatorial; C11 on C12 equatorial; C18 on C17 equatorial; hydrogen bond N8-H···O3 1.99 Å; hydrogen bond N19-H···O7 2.11 Å | 0.016
- 3: C1-S2-C5-C6 67°; S2-C5-C6-O7 -46°; C5-C6-N8-C9 174°; C6-N8-C9-C10 65°; N8 on C9 equatorial; C13 on C12 equatorial; C16 on C17 equatorial; C11 on C12 equatorial; C18 on C17 equatorial; hydrogen bond N8-H···N19 2.22 Å | 0.070
- 4: C1-S2-C5-C6 -78°; S2-C5-C6-O7 108°; C5-C6-N8-C9 -8°; C6-N8-C9-C10 -110°; N8 on C9 equatorial; C13 on C12 equatorial; C16 on C17 equatorial; C11 on C12 equatorial; C18 on C17 equatorial | 0.226
- 5: C1-S2-C5-C6 76°; S2-C5-C6-O7 178°; C5-C6-N8-C9 177°; C6-N8-C9-C10 -154°; N8 on C9 equatorial; C13 on C12 equatorial; C16 on C17 equatorial; C11 on C12 equatorial; C18 on C17 equatorial; hydrogen bond N8-H···O4 2.01 Å; hydrogen bond N19-H···O7 2.26 Å | 0.278